Calculated positions (Å), a relaxed molecule. Atoms in the order of the SMILES, hydrogens last

C/C=C\[C@H]1C[C@H]1N

Bonds of each atom but hydrogen, with their lengths:
C1: C2 1.50, H8 1.08, H9 1.09, H10 1.09
C2: C1 1.50, C3 1.34, H11 1.08
C3: C2 1.34, C4 1.48, H12 1.08
C4: C3 1.48, C5 1.51, C6 1.51, H13 1.08
C5: C4 1.51, C6 1.50, H14 1.09, H15 1.08
C6: C4 1.51, C5 1.50, N7 1.44, H16 1.08
N7: C6 1.44, H17 1.01, H18 1.01

atom x y z
C1 1.48 -2.24 -0.76
C2 1.49 -1.27 0.38
C3 0.60 -0.30 0.63
C4 -0.59 0.03 -0.19
C5 -1.86 0.48 0.50
C6 -1.06 1.46 -0.30
N7 -0.33 2.46 0.44
H8 1.42 -3.26 -0.40
H9 0.65 -2.07 -1.44
H10 2.40 -2.16 -1.34
H11 2.30 -1.38 1.09
H12 0.75 0.32 1.50
H13 -0.73 -0.56 -1.08
H14 -1.80 0.59 1.58
H15 -2.80 0.13 0.11
H16 -1.46 1.73 -1.27
H17 -0.92 3.26 0.62
H18 0.47 2.78 -0.08